Reaction enthalpies from bond strengths (calculated, gas phase, 298.15 K, bond dissociation enthalpies in kJ/mol, from a machine-learned potential, ±2 kJ/mol):

COC(=O)C(C)(C)CF + chlorine (ClCl) -> COC(=O)Cl + CC(C)(Cl)CF
Broken: C-C in COC(=O)C(C)(C)CF 376.7, Cl-Cl in chlorine (ClCl) 242.0
Formed: C-Cl in COC(=O)Cl 359.7, C-Cl in CC(C)(Cl)CF 355.1
ΔH = 618.7 - 714.8 = -96.1 kJ/mol

O=C(CC1CC1)Nc1cccc(C(=O)O)c1 + hydrogen bromide (Br) -> BrCC1CC1 + O=CNc1cccc(C(=O)O)c1
Broken: C-C in O=C(CC1CC1)Nc1cccc(C(=O)O)c1 355.6, Br-H in hydrogen bromide (Br) 364.7
Formed: C-Br in BrCC1CC1 287.7, C-H in O=CNc1cccc(C(=O)O)c1 394.2
ΔH = 720.3 - 681.9 = 38.4 kJ/mol

NCc1cc(Cl)no1 + chloromethane (CCl) -> Cc1cc(Cl)no1 + NCCl
Broken: C-C in NCc1cc(Cl)no1 436.1, C-Cl in chloromethane (CCl) 349.7
Formed: C-C in Cc1cc(Cl)no1 473.4, C-Cl in NCCl 342.8
ΔH = 785.8 - 816.2 = -30.4 kJ/mol